## Bond dissociation enthalpy by substituent (calculated, gas phase, 298.15 K, machine-learned potential, ±0.5 kcal/mol)

substituent	molecule	product	bond dissociation enthalpy (kcal/mol)
hydroxy	O=C(O)N(O)c1cccs1	O=[C]O + O[N]c1cccs1	62.1
allyl	C=CCN(C(=O)O)c1cccs1	C=CC[N]c1cccs1 + O=[C]O	77.5
H	O=C(O)Nc1cccs1	O=[C]O + [NH]c1cccs1	79.6
4-fluorophenyl	O=C(O)N(c1ccc(F)cc1)c1cccs1	O=[C]O + Fc1ccc([N]c2cccs2)cc1	72.7
methyl	CN(C(=O)O)c1cccs1	C[N]c1cccs1 + O=[C]O	77.1